**Reaction enthalpies from bond strengths, computed (gas phase, 298.15 K, bond dissociation enthalpies in kcal/mol, ±0.5 kcal/mol)**

CC(=O)NC1CCOO1 + water, O → acetic acid, CC(=O)O + NC1CCOO1
Broken: C-N in CC(=O)NC1CCOO1 95.1, O-H in water, O 118.6
Formed: C-O in acetic acid, CC(=O)O 109.3, N-H in NC1CCOO1 102.0
ΔH = 213.7 - 211.3 = 2.4 kcal/mol

CC(=O)NC1CCSC1 + hydrogen peroxide, OO → CC(=O)NC1CSC(O)C1 + water, O
Broken: C-H in CC(=O)NC1CCSC1 91.7, O-O in hydrogen peroxide, OO 50.1
Formed: C-O in CC(=O)NC1CSC(O)C1 90.5, H-O in water, O 118.6
ΔH = 141.8 - 209.1 = -67.3 kcal/mol